Electron affinities of radicals, computed (gas phase, 298.15 K, machine-learned potential, ±2 kJ/mol)

radical: anion, electron affinity (kJ/mol)
- COC1C[CH]C(=O)CC1: COC1C[CH-]C(=O)CC1, 165.0
- NC(=O)[CH]C(=O)OCF: NC(=O)[CH-]C(=O)OCF, 293.2
- [NH]C(=O)CC(=O)OCF: [NH-]C(=O)CC(=O)OCF, 321.3